Computed vibrations (gas phase, harmonic):

**OCCOC[C@H]1CO1, C5H10O3**

Frequencies (harmonic, cm-1): 76, 92, 153, 173, 239, 305, 366, 407, 515, 599, 663, 769, 858, 862, 908, 944, 966, 1034, 1083, 1099, 1125, 1144, 1167, 1176, 1198, 1252, 1287, 1308, 1319, 1397, 1417, 1428, 1442, 1452, 1492, 1498, 1505, 1527, 3010, 3018, 3030, 3073, 3085, 3092, 3132, 3141, 3238, 3705
Zero-point energy: 405.3 kJ/mol
Entropy at 298.15 K (vibrations below 60 cm^-1 counted as 60): 374.2 J/(mol K)
Rotational constants (GHz): 3.233, 1.597, 1.290

**OCCOCc1ccco1, C7H10O3**

Frequencies (harmonic, cm-1): 37, 41, 65, 123, 202, 248, 291, 360, 404, 451, 566, 612, 640, 754, 767, 829, 849, 882, 900, 918, 939, 993, 1031, 1046, 1097, 1111, 1137, 1152, 1186, 1231, 1254, 1266, 1274, 1319, 1386, 1395, 1414, 1428, 1447, 1486, 1507, 1513, 1546, 1641, 2996, 3021, 3025, 3052, 3109, 3111, 3256, 3268, 3292, 3821
Zero-point energy: 434.8 kJ/mol
Entropy at 298.15 K (vibrations below 60 cm^-1 counted as 60): 412.6 J/(mol K)
Rotational constants (GHz): 3.685, 0.607, 0.600

**OCOCB(O)O, C2H7BO4**

Frequencies (harmonic, cm-1): 43, 82, 147, 185, 316, 359, 401, 457, 483, 589, 613, 661, 809, 917, 970, 1028, 1049, 1071, 1096, 1155, 1242, 1277, 1320, 1398, 1423, 1446, 1471, 1492, 1527, 3007, 3044, 3065, 3105, 3819, 3838, 3861
Zero-point energy: 291.7 kJ/mol
Entropy at 298.15 K (vibrations below 60 cm^-1 counted as 60): 369.5 J/(mol K)
Rotational constants (GHz): 6.462, 1.226, 1.105

**OCOCO, C2H6O3**

Frequencies (harmonic, cm-1): 126, 168, 320, 410, 487, 529, 652, 949, 1042, 1044, 1100, 1112, 1151, 1276, 1340, 1396, 1410, 1446, 1468, 1520, 1536, 2998, 3049, 3118, 3152, 3812, 3827
Zero-point energy: 241.9 kJ/mol
Entropy at 298.15 K (vibrations below 60 cm^-1 counted as 60): 311.3 J/(mol K)
Rotational constants (GHz): 8.691, 4.178, 3.109

**OCOCc1ccncc1, C7H9NO2**

Frequencies (harmonic, cm-1): 13, 45, 112, 197, 234, 339, 367, 383, 427, 489, 590, 621, 677, 750, 806, 850, 891, 954, 982, 1005, 1007, 1010, 1058, 1088, 1090, 1108, 1145, 1235, 1249, 1253, 1282, 1323, 1363, 1396, 1401, 1443, 1452, 1505, 1531, 1531, 1614, 1650, 3053, 3057, 3110, 3116, 3172, 3175, 3191, 3201, 3835
Zero-point energy: 409.0 kJ/mol
Entropy at 298.15 K (vibrations below 60 cm^-1 counted as 60): 395.4 J/(mol K)
Rotational constants (GHz): 3.014, 0.773, 0.713